Computed tautomers (isolated molecules, 298.15 K, machine-learned potential, ±0.5 kcal/mol)

| tautomer A | tautomer B | ΔH (A to B) (kcal/mol) | ΔG (A to B) (kcal/mol) | B at equilibrium (%) |
| --- | --- | --- | --- | --- |
| CC(=O)NC1CC=CC(=O)C1 | CC(O)=NC1C=CCC(=O)C1 | 16.5 | 16.5 | <1 |
| CC(=O)NC1CC=CC(=O)C1 | CC(=O)NC1C=CCC(O)=C1 | 11.1 | 11.0 | <1 |
| CC(=O)NC1CC=CC(=O)C1 | CC(O)=NC1C=CCC(O)=C1 | 25.5 | 26.3 | <1 |
| CC(=O)NC1CC=CC(=O)C1 | CC(=O)NC1C=C(O)C=CC1 | 10.8 | 10.8 | <1 |
| CC(=O)OC1CC=CC(=O)C1 | CC(=O)OC1C=CCC(O)=C1 | 11.1 | 11.0 | <1 |
| CC(=O)OC1CC=CC(=O)C1 | CC(=O)OC1C=CC=C(O)C1 | 10.6 | 10.6 | <1 |
| CC(=O)OC1CC=CC(=O)C1 | CC(=O)OC1C=CCC(=O)C1 | 4.1 | 3.9 | <1 |
| CC(=O)OC1CC=CC(=O)C1 | C=C(O)OC1C=CCC(=O)C1 | 30.4 | 30.8 | <1 |
| CC(C)C1CC=CC(=O)C1 | CC(C)C1C=CCC(O)=C1 | 10.4 | 10.3 | <1 |
| CC(C)C1CC=CC(=O)C1 | CC(C)C1C=CC=C(O)C1 | 10.7 | 11.2 | <1 |
| CC(C)C1CC=CC(=O)C1 | CC(C)C1C=C(O)C=CC1 | 12.4 | 12.6 | <1 |
| CC(C)C1CC=CC(=O)C1 | CC(C)C1C=CCC(=O)C1 | 2.8 | 2.7 | 1 |